## Conformers of O=C[C@]1(S)C[C@@H](CN[C@]23CCC[C@@H]2CNCC3)CN1, computed (isolated molecules, atoms numbered as in the SMILES, hydrogens last, from a machine-learned potential, ±0.1 kcal/mol)

| conformer | shape | relative energy (kcal/mol) |
| --- | --- | --- |
| 1 | O1-C2-C3-S4 -121°; C2-C3-S4-H21 66°; C5-C6-C7-N8 179°; C6-C7-N8-C9 -173°; C7-N8-C9-C10 -59°; N8 on C9 axial; C10 on C9 equatorial; C12 on C13 equatorial; hydrogen bond N19-H···O1 2.17 Å | 0.00 |
| 2 | O1-C2-C3-S4 -102°; C2-C3-S4-H21 51°; C5-C6-C7-N8 55°; C6-C7-N8-C9 160°; C7-N8-C9-C10 -80°; N8 on C9 axial; C10 on C9 equatorial; C12 on C13 equatorial | 0.38 |
| 3 | O1-C2-C3-S4 109°; C2-C3-S4-H21 -77°; C5-C6-C7-N8 66°; C6-C7-N8-C9 -160°; C7-N8-C9-C10 -53°; N8 on C9 axial; C10 on C9 equatorial; C12 on C13 equatorial | 0.50 |
| 4 | O1-C2-C3-S4 -123°; C2-C3-S4-H21 67°; C5-C6-C7-N8 -178°; C6-C7-N8-C9 -167°; C7-N8-C9-C10 -59°; hydrogen bond N8-H···N15 2.21 Å; hydrogen bond N19-H···O1 2.16 Å | 2.44 |